Conformers of CN(C)C1(N(C)[C@]2(CO)CC[C@H]2/C=N/c2ncc[nH]2)CC1 (computed, gas phase, atoms numbered as in the SMILES, hydrogens last, machine-learned potential, ±0.1 kcal/mol)

| conformer | shape | energy above the lowest (kcal/mol) |
| --- | --- | --- |
| 1 | C1-N2-C4-N5 89°; N2-C4-N5-C6 -76°; C4-N5-C7-C8 -81°; N5-C7-C8-O9 68°; C7-C8-O9-H33 -42°; hydrogen bond O9-H···N2 1.72 Å; hydrogen bond N19-H···O9 2.09 Å | 0.00 |
| 2 | C1-N2-C4-N5 -133°; N2-C4-N5-C6 -70°; C4-N5-C7-C8 -81°; N5-C7-C8-O9 67°; C7-C8-O9-H33 -47°; hydrogen bond O9-H···N2 1.78 Å | 0.38 |
| 3 | C1-N2-C4-N5 98°; N2-C4-N5-C6 -62°; C4-N5-C7-C8 -48°; N5-C7-C8-O9 -52°; C7-C8-O9-H33 74°; hydrogen bond O9-H···N2 1.96 Å | 1.68 |